# Conformers (calculated, isolated molecules, atoms numbered as in the SMILES, hydrogens last, ±0.1 kcal/mol)

## CO[C@H]1C[C@H](C)C[C@H](Nc2c(N)coc2F)C1

| conformer | shape | energy above the lowest (kcal/mol) |
| --- | --- | --- |
| 1 | C1-O2-C3-C4 175°; C7-C8-N9-C10 172°; C8-N9-C10-C11 -82°; C10-C11-N12-H32 -156°; O2 on C3 axial; C6 on C5 equatorial; N9 on C8 equatorial | 0.00 |
| 2 | C1-O2-C3-C4 67°; C7-C8-N9-C10 -61°; C8-N9-C10-C11 -100°; C10-C11-N12-H32 -24°; O2 on C3 axial; C6 on C5 equatorial; N9 on C8 equatorial | 0.85 |
| 3 | C1-O2-C3-C4 167°; C7-C8-N9-C10 -65°; C8-N9-C10-C11 100°; C10-C11-N12-H32 149°; O2 on C3 axial; C6 on C5 equatorial; N9 on C8 equatorial | 1.06 |
| 4 | C1-O2-C3-C4 164°; C7-C8-N9-C10 169°; C8-N9-C10-C11 170°; C10-C11-N12-H32 55°; O2 on C3 axial; C6 on C5 equatorial; N9 on C8 equatorial | 1.12 |

## CO[C@H]1C[C@H](C)C[C@@H](Nc2c(N)coc2F)C1

| conformer | shape | energy above the lowest (kcal/mol) |
| --- | --- | --- |
| 1 | C1-O2-C3-C4 73°; C7-C8-N9-C10 -162°; C8-N9-C10-C11 -178°; C10-C11-N12-H32 -42°; O2 on C3 axial; C6 on C5 equatorial; N9 on C8 axial; hydrogen bond N9-H···O2 2.11 Å | 0.00 |
| 2 | C1-O2-C3-C4 169°; C7-C8-N9-C10 -170°; C8-N9-C10-C11 83°; C10-C11-N12-H32 157°; O2 on C3 equatorial; C6 on C5 axial; N9 on C8 equatorial | 0.71 |
| 3 | C1-O2-C3-C4 167°; C7-C8-N9-C10 -65°; C8-N9-C10-C11 -82°; C10-C11-N12-H32 -34°; O2 on C3 equatorial; C6 on C5 axial; N9 on C8 equatorial | 0.83 |
| 4 | C1-O2-C3-C4 74°; C7-C8-N9-C10 -66°; C8-N9-C10-C11 -82°; C10-C11-N12-H32 -33°; O2 on C3 equatorial; C6 on C5 axial; N9 on C8 equatorial | 0.87 |
| 5 | C1-O2-C3-C4 170°; C7-C8-N9-C10 -170°; C8-N9-C10-C11 -102°; C10-C11-N12-H32 -24°; O2 on C3 equatorial; C6 on C5 axial; N9 on C8 equatorial | 1.06 |

## CO[C@H]1C[C@@H](C)C[C@H](Nc2c(N)coc2F)C1

| conformer | shape | energy above the lowest (kcal/mol) |
| --- | --- | --- |
| 1 | C1-O2-C3-C4 170°; C7-C8-N9-C10 172°; C8-N9-C10-C11 115°; C10-C11-N12-H32 150°; O2 on C3 equatorial; C6 on C5 equatorial; N9 on C8 axial | 0.00 |
| 2 | C1-O2-C3-C4 71°; C7-C8-N9-C10 62°; C8-N9-C10-C11 -147°; C10-C11-N12-H32 28°; O2 on C3 equatorial; C6 on C5 equatorial; N9 on C8 axial | 0.62 |
| 3 | C1-O2-C3-C4 167°; C7-C8-N9-C10 67°; C8-N9-C10-C11 -123°; C10-C11-N12-H32 19°; O2 on C3 equatorial; C6 on C5 equatorial; N9 on C8 axial | 0.88 |
| 4 | C1-O2-C3-C4 163°; C7-C8-N9-C10 168°; C8-N9-C10-C11 -79°; C10-C11-N12-H32 51°; O2 on C3 equatorial; C6 on C5 equatorial; N9 on C8 axial | 1.13 |
| 5 | C1-O2-C3-C4 164°; C7-C8-N9-C10 70°; C8-N9-C10-C11 80°; C10-C11-N12-H32 -51°; O2 on C3 equatorial; C6 on C5 equatorial; N9 on C8 axial | 1.47 |

## CO[C@H]1C[C@H](C)C[C@H](OCO)[C@H]1OC(F)(F)F

| conformer | shape | energy above the lowest (kcal/mol) |
| --- | --- | --- |
| 1 | C1-O2-C3-C4 143°; C7-C8-O9-C10 95°; C8-O9-C10-O11 67°; O9-C10-O11-H33 56°; C8-C12-O13-C14 -135°; O2 on C3 axial; C6 on C5 equatorial; O9 on C8 equatorial; O13 on C12 equatorial | 0.00 |
| 2 | C1-O2-C3-C4 141°; C7-C8-O9-C10 131°; C8-O9-C10-O11 -75°; O9-C10-O11-H33 89°; C8-C12-O13-C14 -134°; O2 on C3 axial; C6 on C5 equatorial; O9 on C8 equatorial; O13 on C12 equatorial | 1.66 |
| 3 | C1-O2-C3-C4 140°; C7-C8-O9-C10 154°; C8-O9-C10-O11 -144°; O9-C10-O11-H33 57°; C8-C12-O13-C14 -138°; O2 on C3 axial; C6 on C5 equatorial; O9 on C8 equatorial; O13 on C12 equatorial | 2.45 |
| 4 | C1-O2-C3-C4 139°; C7-C8-O9-C10 108°; C8-O9-C10-O11 -71°; O9-C10-O11-H33 88°; C8-C12-O13-C14 -89°; O2 on C3 axial; C6 on C5 equatorial; O9 on C8 equatorial; O13 on C12 equatorial | 3.66 |
| 5 | C1-O2-C3-C4 141°; C7-C8-O9-C10 97°; C8-O9-C10-O11 169°; O9-C10-O11-H33 -60°; C8-C12-O13-C14 -83°; O2 on C3 axial; C6 on C5 equatorial; O9 on C8 equatorial; O13 on C12 equatorial | 3.87 |

## CO[C@H]1C[C@H](C)C[C@H](OCO)[C@@H]1OC(F)(F)F

| conformer | shape | energy above the lowest (kcal/mol) |
| --- | --- | --- |
| 1 | C1-O2-C3-C4 76°; C7-C8-O9-C10 146°; C8-O9-C10-O11 69°; O9-C10-O11-H33 62°; C8-C12-O13-C14 131°; O2 on C3 axial; C6 on C5 equatorial; O9 on C8 equatorial; O13 on C12 axial | 0.00 |
| 2 | C1-O2-C3-C4 166°; C7-C8-O9-C10 143°; C8-O9-C10-O11 67°; O9-C10-O11-H33 65°; C8-C12-O13-C14 84°; O2 on C3 axial; C6 on C5 equatorial; O9 on C8 equatorial; O13 on C12 axial | 1.93 |
| 3 | C1-O2-C3-C4 157°; C7-C8-O9-C10 153°; C8-O9-C10-O11 -70°; O9-C10-O11-H33 -62°; C8-C12-O13-C14 82°; O2 on C3 axial; C6 on C5 equatorial; O9 on C8 equatorial; O13 on C12 axial | 3.01 |
| 4 | C1-O2-C3-C4 160°; C7-C8-O9-C10 -36°; C8-O9-C10-O11 86°; O9-C10-O11-H33 63°; C8-C12-O13-C14 131°; O2 on C3 axial; C6 on C5 equatorial; O9 on C8 equatorial; O13 on C12 axial | 3.18 |
| 5 | C1-O2-C3-C4 140°; C7-C8-O9-C10 133°; C8-O9-C10-O11 -70°; O9-C10-O11-H33 -64°; C8-C12-O13-C14 105°; O2 on C3 equatorial; C6 on C5 axial; O9 on C8 axial; O13 on C12 equatorial | 3.27 |

## CO[C@H]1C[C@H](C)C[C@@H](OCO)[C@H]1OC(F)(F)F

| conformer | shape | energy above the lowest (kcal/mol) |
| --- | --- | --- |
| 1 | C1-O2-C3-C4 159°; C7-C8-O9-C10 -146°; C8-O9-C10-O11 -67°; O9-C10-O11-H33 -64°; C8-C12-O13-C14 -122°; O2 on C3 equatorial; C6 on C5 axial; O9 on C8 equatorial; O13 on C12 axial | 0.00 |
| 2 | C1-O2-C3-C4 171°; C7-C8-O9-C10 -97°; C8-O9-C10-O11 -68°; O9-C10-O11-H33 -56°; C8-C12-O13-C14 -123°; O2 on C3 axial; C6 on C5 equatorial; O9 on C8 axial; O13 on C12 equatorial | 1.55 |
| 3 | C1-O2-C3-C4 80°; C7-C8-O9-C10 -139°; C8-O9-C10-O11 71°; O9-C10-O11-H33 64°; C8-C12-O13-C14 -128°; O2 on C3 axial; C6 on C5 equatorial; O9 on C8 axial; O13 on C12 equatorial | 2.29 |
| 4 | C1-O2-C3-C4 158°; C7-C8-O9-C10 -90°; C8-O9-C10-O11 -70°; O9-C10-O11-H33 -65°; C8-C12-O13-C14 -156°; O2 on C3 equatorial; C6 on C5 axial; O9 on C8 equatorial; O13 on C12 axial | 3.20 |